# Conformers (computed, isolated molecules, atoms numbered as in the SMILES, hydrogens last, machine-learned potential, ±0.1 kcal/mol)

## C[C@H](c1ccccc1)C1([C@H](O)[C@]2(CO)S[C@@H](NN)C[C@@H]2Br)CCC1

{"conformer": "1", "shape": "C1-C2-C3-C4 -45°; C1-C2-C9-C10 57°; C2-C9-C10-O11 -80°; C9-C10-O11-H35 -26°; C9-C10-C12-C13 64°", "delta_e_kcal_per_mol": 0.00}
{"conformer": "2", "shape": "C1-C2-C3-C4 -37°; C1-C2-C9-C10 -55°; C2-C9-C10-O11 -34°; C9-C10-O11-H35 -48°; C9-C10-C12-C13 77°", "delta_e_kcal_per_mol": 1.25}
{"conformer": "3", "shape": "C1-C2-C3-C4 167°; C1-C2-C9-C10 79°; C2-C9-C10-O11 67°; C9-C10-O11-H35 -24°; C9-C10-C12-C13 90°; hydrogen bond O14-H···O11 1.97 Å", "delta_e_kcal_per_mol": 1.60}
{"conformer": "4", "shape": "C1-C2-C3-C4 -38°; C1-C2-C9-C10 -72°; C2-C9-C10-O11 80°; C9-C10-O11-H35 -44°; C9-C10-C12-C13 89°", "delta_e_kcal_per_mol": 3.34}
{"conformer": "5", "shape": "C1-C2-C3-C4 138°; C1-C2-C9-C10 -59°; C2-C9-C10-O11 68°; C9-C10-O11-H35 39°; C9-C10-C12-C13 175°", "delta_e_kcal_per_mol": 4.89}

## C[C@H](c1ccccc1)C1([C@H](O)[C@@]2(CO)S[C@@H](NN)C[C@H]2Br)CCC1

{"conformer": "1", "shape": "C1-C2-C3-C4 -53°; C1-C2-C9-C10 174°; C2-C9-C10-O11 -93°; C9-C10-O11-H35 72°; C9-C10-C12-C13 61°", "delta_e_kcal_per_mol": 0.00}
{"conformer": "2", "shape": "C1-C2-C3-C4 -52°; C1-C2-C9-C10 175°; C2-C9-C10-O11 -91°; C9-C10-O11-H35 67°; C9-C10-C12-C13 58°; hydrogen bond O14-H···O11 1.88 Å", "delta_e_kcal_per_mol": 5.12}
{"conformer": "3", "shape": "C1-C2-C3-C4 -42°; C1-C2-C9-C10 -66°; C2-C9-C10-O11 -77°; C9-C10-O11-H35 160°; C9-C10-C12-C13 53°; hydrogen bond O14-H···O11 1.98 Å", "delta_e_kcal_per_mol": 6.15}
{"conformer": "4", "shape": "C1-C2-C3-C4 -40°; C1-C2-C9-C10 -72°; C2-C9-C10-O11 72°; C9-C10-O11-H35 147°; C9-C10-C12-C13 -44°", "delta_e_kcal_per_mol": 6.19}
{"conformer": "5", "shape": "C1-C2-C3-C4 -96°; C1-C2-C9-C10 180°; C2-C9-C10-O11 179°; C9-C10-O11-H35 155°; C9-C10-C12-C13 44°", "delta_e_kcal_per_mol": 7.83}

## NC(=O)CC(=O)C[C@H](O)Br

{"conformer": "1", "shape": "H11-N1-C2-O3 11°; N1-C2-C4-C5 75°; C2-C4-C5-O6 -80°; C4-C5-C7-C8 -61°; C5-C7-C8-O9 68°; hydrogen bond O9-H···O3 1.79 Å", "delta_e_kcal_per_mol": 0.00}
{"conformer": "2", "shape": "H11-N1-C2-O3 7°; N1-C2-C4-C5 30°; C2-C4-C5-O6 -18°; C4-C5-C7-C8 139°; C5-C7-C8-O9 60°; hydrogen bond N1-H···O6 2.00 Å; hydrogen bond O9-H···O6 1.93 Å", "delta_e_kcal_per_mol": 0.01}
{"conformer": "3", "shape": "H11-N1-C2-O3 -2°; N1-C2-C4-C5 -107°; C2-C4-C5-O6 108°; C4-C5-C7-C8 -40°; C5-C7-C8-O9 78°; hydrogen bond O9-H···O3 1.72 Å", "delta_e_kcal_per_mol": 0.06}
{"conformer": "4", "shape": "H11-N1-C2-O3 3°; N1-C2-C4-C5 139°; C2-C4-C5-O6 -115°; C4-C5-C7-C8 133°; C5-C7-C8-O9 60°; hydrogen bond O9-H···O6 1.92 Å", "delta_e_kcal_per_mol": 0.75}
{"conformer": "5", "shape": "H11-N1-C2-O3 -7°; N1-C2-C4-C5 -33°; C2-C4-C5-O6 25°; C4-C5-C7-C8 -155°; C5-C7-C8-O9 -169°; hydrogen bond N1-H···O6 1.99 Å", "delta_e_kcal_per_mol": 2.17}

## CC(C)(C)[C@H]1CC(=O)N(C(=O)O)C1

{"conformer": "1", "shape": "C1-C2-C5-C6 179°; C7-N9-C10-O11 176°; N9-C10-O12-H26 1°; hydrogen bond O12-H···O8 1.70 Å", "delta_e_kcal_per_mol": 0.00}
{"conformer": "2", "shape": "C1-C2-C5-C6 180°; C7-N9-C10-O11 -179°; N9-C10-O12-H26 -1°; hydrogen bond O12-H···O8 1.70 Å", "delta_e_kcal_per_mol": 0.31}
{"conformer": "3", "shape": "C1-C2-C5-C6 -59°; C7-N9-C10-O11 173°; N9-C10-O12-H26 180°", "delta_e_kcal_per_mol": 6.74}
{"conformer": "4", "shape": "C1-C2-C5-C6 -59°; C7-N9-C10-O11 -177°; N9-C10-O12-H26 -180°", "delta_e_kcal_per_mol": 7.20}

## CS(=O)(=O)c1ccc2nc(CN)[nH]c2c1

{"conformer": "1", "shape": "C1-S2-C5-C6 84°; N9-C10-C11-N12 157°; C10-C11-N12-H23 162°", "delta_e_kcal_per_mol": 0.00}
{"conformer": "2", "shape": "C1-S2-C5-C6 83°; N9-C10-C11-N12 -156°; C10-C11-N12-H23 -163°", "delta_e_kcal_per_mol": 0.06}
{"conformer": "3", "shape": "C1-S2-C5-C6 -81°; N9-C10-C11-N12 -2°; C10-C11-N12-H23 56°", "delta_e_kcal_per_mol": 2.30}

## CCCC(=O)N(C)CCc1ccccc1

{"conformer": "1", "shape": "C1-C2-C3-C4 70°; C2-C3-C4-O5 11°; C3-C4-N6-C7 5°; C4-N6-C8-C9 -71°; N6-C8-C9-C10 -49°", "delta_e_kcal_per_mol": 0.00}
{"conformer": "2", "shape": "C1-C2-C3-C4 72°; C2-C3-C4-O5 10°; C3-C4-N6-C7 -180°; C4-N6-C8-C9 -96°; N6-C8-C9-C10 67°", "delta_e_kcal_per_mol": 0.12}
{"conformer": "3", "shape": "C1-C2-C3-C4 -72°; C2-C3-C4-O5 -7°; C3-C4-N6-C7 7°; C4-N6-C8-C9 -72°; N6-C8-C9-C10 -52°", "delta_e_kcal_per_mol": 0.42}
{"conformer": "4", "shape": "C1-C2-C3-C4 180°; C2-C3-C4-O5 -6°; C3-C4-N6-C7 1°; C4-N6-C8-C9 -79°; N6-C8-C9-C10 -56°", "delta_e_kcal_per_mol": 0.53}
{"conformer": "5", "shape": "C1-C2-C3-C4 72°; C2-C3-C4-O5 14°; C3-C4-N6-C7 2°; C4-N6-C8-C9 -113°; N6-C8-C9-C10 52°", "delta_e_kcal_per_mol": 0.82}